Proton affinities of COCOS(=O)(=O)c1ccccc1 (computed, gas phase, 298.15 K, machine-learned potential, ±0.6 kcal/mol)

ion formed,atom,proton affinity (kcal/mol)
COCOS(=O)(=[OH+])c1ccccc1,O,196.2
C[OH+]COS(=O)(=O)c1ccccc1,O,195.5
COC[OH+]S(=O)(=O)c1ccccc1,O,184.3